Geometry and vibrations of CCOC(=O)c1nccc(S[C@H](S)c2nnc[nH]2)c1OC(F)(F)F, C12H11F3N4O3S2, calculated (isolated molecules, Å, at the energy minimum):

Frequencies (harmonic, cm-1): 11, 32, 34, 40, 49, 58, 71, 75, 94, 105, 121, 122, 157, 170, 182, 209, 227, 248, 249, 281, 295, 328, 336, 375, 377, 404, 431, 454, 458, 525, 534, 556, 561, 601, 628, 637, 671, 679, 710, 731, 744, 765, 771, 798, 814, 832, 844, 850, 852, 880, 910, 936, 960, 976, 992, 1034, 1053, 1064, 1105, 1124, 1128, 1155, 1189, 1206, 1210, 1227, 1236, 1250, 1255, 1267, 1278, 1311, 1330, 1344, 1375, 1405, 1427, 1441, 1461, 1488, 1495, 1503, 1516, 1528, 1570, 1590, 1614, 1786, 2697, 3052, 3055, 3088, 3129, 3138, 3158, 3189, 3239, 3280, 3649
Zero-point energy: 6.471 eV
Entropy at 298.15 K (vibrations below 60 cm^-1 counted as 60): 673.8 J/(mol K)
Rotational constants (GHz): 0.388, 0.125, 0.110

35
C12H11F3N4O3S2
C -0.72 -0.83 -0.36
C -2.41 -2.01 -2.81
F -1.35 -0.55 2.75
O 1.25 2.83 0.88
N 2.02 -0.19 -0.46
C 2.93 2.88 3.57
H 4.57 2.26 2.32
C 1.76 1.74 0.95
H -0.17 -2.40 -1.74
F 0.12 0.97 3.07
H 2.20 -1.77 -1.76
C -2.02 -0.90 -4.62
C -2.84 -2.35 -1.43
C -0.17 0.22 0.39
F -1.97 1.50 3.03
N -1.87 -2.84 -3.67
H -2.85 0.06 -2.90
H 1.89 3.20 3.46
S -2.26 -4.03 -1.03
N -2.53 -0.77 -3.36
C 0.16 -1.56 -1.15
S -2.45 -1.06 -0.22
C 3.54 2.58 2.23
H 3.48 3.43 1.56
C 1.51 -1.21 -1.16
H -3.93 -2.35 -1.38
C 1.18 0.52 0.29
H 3.49 3.68 4.06
O 2.88 1.46 1.59
C -1.05 0.73 2.49
O -1.04 0.99 1.16
N -1.62 -2.13 -4.83
H -2.72 -3.98 0.23
H 2.96 2.00 4.21
H -1.96 -0.10 -5.33